Bond strengths, computed (isolated molecules, 298.15 K, ±0.5 kcal/mol)

COCOC(=O)C(N)[N+](=O)[O-]

| bond | radicals formed | bond dissociation enthalpy (kcal/mol) |
| --- | --- | --- |
| C-N | COCOC(=O)[CH]N + O=[N+][O-] | 42.3 |
| C-C | COCO[C]=O + N[CH][N+](=O)[O-] | 73.1 |
| C-H | COCOC(=O)[C](N)[N+](=O)[O-] + [H] (hydrogen atom) | 81.6 |
| C-O | [CH3] (methyl radical) + NC(C(=O)OC[O])[N+](=O)[O-] | 84.4 |
| C-N | COCOC(=O)[CH][N+](=O)[O-] + [NH2] (amino radical) | 90.2 |
| C-O | C[O] (methoxy radical) + [CH2]OC(=O)C(N)[N+](=O)[O-] | 90.2 |
| C-O | [CH2]OC + NC(C([O])=O)[N+](=O)[O-] | 94.4 |
| C-H | [CH2]OCOC(=O)C(N)[N+](=O)[O-] + [H] (hydrogen atom) | 98.9 |
| C-H | CO[CH]OC(=O)C(N)[N+](=O)[O-] + [H] (hydrogen atom) | 99.2 |
| C-O | COC[O] + NC([C]=O)[N+](=O)[O-] | 99.3 |
| N-H | COCOC(=O)C([NH])[N+](=O)[O-] + [H] (hydrogen atom) | 106.1 |

CCOc1ccoc1C(F)F

| bond | radicals formed | bond dissociation enthalpy (kcal/mol) |
| --- | --- | --- |
| C-O | [CH2]C (ethyl radical) + [O]c1ccoc1C(F)F | 62.7 |
| C-C | [CH3] (methyl radical) + [CH2]Oc1ccoc1C(F)F | 89.5 |
| C-H | CCOc1ccoc1[C](F)F + [H] (hydrogen atom) | 95.0 |
| C-H | C[CH]Oc1ccoc1C(F)F + [H] (hydrogen atom) | 96.5 |
| C-H | [CH2]COc1ccoc1C(F)F + [H] (hydrogen atom) | 103.1 |
| C-F | CCOc1ccoc1[CH]F + [F] (fluorine atom) | 105.1 |
| C-O | CC[O] + FC(F)c1[c]cco1 | 105.3 |
| C-C | CCOc1[c]occ1 + F[CH]F | 112.3 |
| C-H | CCOc1c[c]oc1C(F)F + [H] (hydrogen atom) | 119.6 |
| C-H | CCOc1[c]coc1C(F)F + [H] (hydrogen atom) | 120.3 |

CC(=O)CNc1cccc(CO)c1

| bond | radicals formed | bond dissociation enthalpy (kcal/mol) |
| --- | --- | --- |
| C-N | [CH2]C(C)=O + [NH]c1cccc(CO)c1 | 68.5 |
| C-C | C[C]=O (acetyl radical) + [CH2]Nc1cccc(CO)c1 | 75.6 |
| C-H | CC(=O)[CH]Nc1cccc(CO)c1 + [H] (hydrogen atom) | 75.8 |
| C-O | [CH2]c1cccc(NCC(C)=O)c1 + [OH] (hydroxyl radical) | 81.3 |
| C-H | CC(=O)CNc1cccc([CH]O)c1 + [H] (hydrogen atom) | 84.5 |
| C-C | [CH3] (methyl radical) + O=[C]CNc1cccc(CO)c1 | 86.9 |
| N-H | CC(=O)C[N]c1cccc(CO)c1 + [H] (hydrogen atom) | 90.8 |
| C-H | [CH2]C(=O)CNc1cccc(CO)c1 + [H] (hydrogen atom) | 96.2 |
| C-C | CC(=O)CNc1c[c]ccc1 + [CH2]O | 98.9 |
| C-N | CC(=O)C[NH] + OCc1c[c]ccc1 | 101.3 |
| O-H | CC(=O)CNc1cccc(C[O])c1 + [H] (hydrogen atom) | 104.3 |
| C-H | CC(=O)CNc1c[c]cc(CO)c1 + [H] (hydrogen atom) | 112.2 |
| C-H | CC(=O)CNc1[c]ccc(CO)c1 + [H] (hydrogen atom) | 112.8 |
| C-H | CC(=O)CNc1[c]c(CO)ccc1 + [H] (hydrogen atom) | 113.0 |
| C-H | CC(=O)CNc1cc[c]c(CO)c1 + [H] (hydrogen atom) | 113.4 |

OCCC(O)=S

| bond | radicals formed | bond dissociation enthalpy (kcal/mol) |
| --- | --- | --- |
| C-C | [CH2]O + [CH2]C(O)=S | 77.2 |
| O-H | [O]C(=S)CCO + [H] (hydrogen atom) | 85.0 |
| C-H | OC[CH]C(O)=S + [H] (hydrogen atom) | 90.1 |
| C-C | [CH2]CO + O[C]=S | 93.9 |
| C-H | O[CH]CC(O)=S + [H] (hydrogen atom) | 95.8 |
| C-O | [OH] (hydroxyl radical) + [CH2]CC(O)=S | 96.3 |
| C-O | OCC[C]=S + [OH] (hydroxyl radical) | 104.9 |
| O-H | [O]CCC(O)=S + [H] (hydrogen atom) | 107.8 |

CC(=O)ON1CCC(N)CC1=O

| bond | radicals formed | bond dissociation enthalpy (kcal/mol) |
| --- | --- | --- |
| N-O | CC([O])=O + NC1CC[N]C(=O)C1 | 61.1 |
| C-O | C[C]=O (acetyl radical) + NC1CCN([O])C(=O)C1 | 73.1 |
| C-N | CC(=O)ON1CC[CH]CC1=O + [NH2] (amino radical) | 87.7 |
| C-H | CC(=O)ON1CC[C](N)CC1=O + [H] (hydrogen atom) | 92.4 |
| C-H | CC(=O)ON1[CH]CC(N)CC1=O + [H] (hydrogen atom) | 93.1 |
| C-H | CC(=O)ON1CCC(N)[CH]C1=O + [H] (hydrogen atom) | 96.4 |
| C-C | [CH3] (methyl radical) + NC1CCN(O[C]=O)C(=O)C1 | 96.4 |
| C-H | [CH2]C(=O)ON1CCC(N)CC1=O + [H] (hydrogen atom) | 99.1 |
| C-H | CC(=O)ON1C[CH]C(N)CC1=O + [H] (hydrogen atom) | 101.6 |
| N-H | CC(=O)ON1CCC([NH])CC1=O + [H] (hydrogen atom) | 101.8 |

CC(=O)CCC(O)C(O)CF

| bond | radicals formed | bond dissociation enthalpy (kcal/mol) |
| --- | --- | --- |
| C-C | CC(=O)CC[CH]O + O[CH]CF | 82.6 |
| C-C | C[C]=O (acetyl radical) + [CH2]CC(O)C(O)CF | 85.2 |
| C-C | [CH3] (methyl radical) + O=[C]CCC(O)C(O)CF | 85.6 |
| C-C | [CH2]C(C)=O + [CH2]C(O)C(O)CF | 86.0 |
| C-C | [CH2]CC(C)=O + O[CH]C(O)CF | 87.8 |
| C-C | CC(=O)CCC(O)[CH]O + [CH2]F | 88.0 |
| C-H | CC(=O)[CH]CC(O)C(O)CF + [H] (hydrogen atom) | 91.1 |
| C-H | CC(=O)CC[C](O)C(O)CF + [H] (hydrogen atom) | 93.0 |
| C-H | CC(=O)CCC(O)[C](O)CF + [H] (hydrogen atom) | 95.0 |
| C-H | [CH2]C(=O)CCC(O)C(O)CF + [H] (hydrogen atom) | 96.7 |
| C-O | CC(=O)CCC(O)[CH]CF + [OH] (hydroxyl radical) | 97.9 |
| C-O | CC(=O)CC[CH]C(O)CF + [OH] (hydroxyl radical) | 98.2 |
| C-H | CC(=O)C[CH]C(O)C(O)CF + [H] (hydrogen atom) | 99.3 |
| C-H | CC(=O)CCC(O)C(O)[CH]F + [H] (hydrogen atom) | 100.4 |
| O-H | CC(=O)CCC(O)C([O])CF + [H] (hydrogen atom) | 107.3 |
| O-H | CC(=O)CCC([O])C(O)CF + [H] (hydrogen atom) | 109.4 |
| C-F | [CH2]C(O)C(O)CCC(C)=O + [F] (fluorine atom) | 113.3 |

C=C(C=CC1CC1)c1ccc(C#N)cc1

| bond | radicals formed | bond dissociation enthalpy (kcal/mol) |
| --- | --- | --- |
| C-H | C=C(C=C[C]1CC1)c1ccc(C#N)cc1 + [H] (hydrogen atom) | 91.3 |
| C-H | C=C([C]=CC1CC1)c1ccc(C#N)cc1 + [H] (hydrogen atom) | 102.8 |
| C-C | C=[C]C=CC1CC1 + N#Cc1cc[c]cc1 | 105.6 |
| C-C | C=[C]c1ccc(C#N)cc1 + [CH]=CC1CC1 | 107.4 |
| C-H | C=C(C=CC1[CH]C1)c1ccc(C#N)cc1 + [H] (hydrogen atom) | 108.6 |
| C-H | C=C(C=[C]C1CC1)c1ccc(C#N)cc1 + [H] (hydrogen atom) | 108.6 |
| C-C | [CH]=CC(=C)c1ccc(C#N)cc1 + [CH]1CC1 | 112.4 |
| C-H | [CH]=C(C=CC1CC1)c1ccc(C#N)cc1 + [H] (hydrogen atom) | 113.4 |
| C-H | C=C(C=CC1CC1)c1[c]cc(C#N)cc1 + [H] (hydrogen atom) | 113.8 |
| C-H | C=C(C=CC1CC1)c1c[c]c(C#N)cc1 + [H] (hydrogen atom) | 114.3 |
| C-C | C=C(C=CC1CC1)c1cc[c]cc1 + [C]#N | 134.2 |

CC(=O)c1cccc2nc(Sc3ccc(S(C)(=O)=O)nc3)nnc12

| bond | radicals formed | bond dissociation enthalpy (kcal/mol) |
| --- | --- | --- |
| C-S | CC(=O)c1cccc2nc(Sc3ccc([S](=O)=O)nc3)nnc12 + [CH3] (methyl radical) | 73.3 |
| C-S | CC(=O)c1cccc2nc(Sc3cc[c]nc3)nnc12 + C[S](=O)=O | 76.4 |
| C-S | CC(=O)c1cccc2n[c]nnc12 + CS(=O)(=O)c1ccc([S])cn1 | 81.7 |
| C-C | [CH3] (methyl radical) + CS(=O)(=O)c1ccc(Sc2nnc3c([C]=O)cccc3n2)cn1 | 85.8 |
| C-S | CC(=O)c1cccc2nc([S])nnc12 + CS(=O)(=O)c1cc[c]cn1 | 89.8 |
| C-H | [CH2]C(=O)c1cccc2nc(Sc3ccc(S(C)(=O)=O)nc3)nnc12 + [H] (hydrogen atom) | 95.4 |
| C-C | C[C]=O (acetyl radical) + CS(=O)(=O)c1ccc(Sc2nnc3[c]cccc3n2)cn1 | 96.7 |
| C-H | [CH2]S(=O)(=O)c1ccc(Sc2nnc3c(C(C)=O)cccc3n2)cn1 + [H] (hydrogen atom) | 104.8 |
| C-H | CC(=O)c1cccc2nc(Sc3[c]nc(S(C)(=O)=O)cc3)nnc12 + [H] (hydrogen atom) | 109.4 |
| C-H | CC(=O)c1c[c]cc2nc(Sc3ccc(S(C)(=O)=O)nc3)nnc12 + [H] (hydrogen atom) | 113.1 |
| C-H | CC(=O)c1cccc2nc(Sc3[c]cc(S(C)(=O)=O)nc3)nnc12 + [H] (hydrogen atom) | 113.6 |
| C-H | CC(=O)c1[c]ccc2nc(Sc3ccc(S(C)(=O)=O)nc3)nnc12 + [H] (hydrogen atom) | 115.2 |
| C-H | CC(=O)c1cc[c]c2nc(Sc3ccc(S(C)(=O)=O)nc3)nnc12 + [H] (hydrogen atom) | 115.7 |
| C-H | CC(=O)c1cccc2nc(Sc3c[c]c(S(C)(=O)=O)nc3)nnc12 + [H] (hydrogen atom) | 115.7 |